Proton affinities, computed (isolated molecules, 298.15 K, machine-learned potential, ±1.9 kJ/mol):

NC1=CC([N+](=O)[O-])C1

ion formed: atom | proton affinity (kJ/mol)
[NH3+]C1=CC([N+](=O)[O-])C1: N | 810

NC1C=CC1

[NH3+]C1C=CC1: N | 914

NCC1C=C(CCl)C1

[NH3+]CC1C=C(CCl)C1: N | 934

NCC1C=C(O)C1

[NH3+]CC1C=C(O)C1: N | 934
NCC1C=C([OH2+])C1: O | 751